## Enthalpies of isomers, computed (gas phase, 298.15 K)

### C6H7NO3 (±0.2 kcal/mol)

isomer	relative enthalpy (kcal/mol)
CC(=O)/C=C/C=C/[N+](=O)[O-]	0.0
CC(=O)/C=C/C=C\[N+](=O)[O-]	1.9
CC(=O)/C=C\C=C\[N+](=O)[O-]	2.1
CC(=O)/C=C\C=C/[N+](=O)[O-]	3.9

### C11H13BO2 (±0.2 kcal/mol)

isomer	relative enthalpy (kcal/mol)
OB(O)/C=C/c1cccc(C2CC2)c1	0.0
OB(O)/C=C\c1cccc(C2CC2)c1	2.0

### C8H16N2 (±0.2 kcal/mol)

isomer	relative enthalpy (kcal/mol)
C=C[C@@H](CC)N/C=C\CN	0.0
C=C[C@@H](CC)N/C=C/CN	0.4

### C5H7F3O3 (±0.5 kcal/mol)

isomer	relative enthalpy (kcal/mol)
CC(=O)O[C@@H](C)OC(F)(F)F	0.0
CC1(OC(F)(F)F)OCCO1	16.3
COCC(=O)COC(F)(F)F	34.6